Conformers, calculated (isolated molecules, atoms numbered as in the SMILES, hydrogens last, ±0.4 kJ/mol)

**O=C(Nc1cnncn1)Nc1cccc2cnccc12**

conformer	shape	relative energy (kJ/mol)
1	O1-C2-N3-C4 -179°; C2-N3-C4-C5 179°; O1-C2-N10-C11 0°; C2-N10-C11-C12 0°; hydrogen bond N10-H···N9 1.89 Å	0.00
2	O1-C2-N3-C4 -175°; C2-N3-C4-C5 178°; O1-C2-N10-C11 8°; C2-N10-C11-C12 118°; hydrogen bond N10-H···N9 1.92 Å	10.83
3	O1-C2-N3-C4 4°; C2-N3-C4-C5 0°; O1-C2-N10-C11 176°; C2-N10-C11-C12 -106°	15.52
4	O1-C2-N3-C4 2°; C2-N3-C4-C5 4°; O1-C2-N10-C11 -178°; C2-N10-C11-C12 60°	15.67
5	O1-C2-N3-C4 -1°; C2-N3-C4-C5 2°; O1-C2-N10-C11 2°; C2-N10-C11-C12 18°	19.33

**CO[C@H](S[C@H]1C[C@@H](C)C[C@]1(Cl)CCS(C)(=O)=O)c1nnn[nH]1**

conformer	shape	relative energy (kJ/mol)
1	C1-O2-C3-S4 -80°; O2-C3-S4-C5 179°; C3-S4-C5-C6 145°; C9-C10-C12-C13 -57°; C10-C12-C13-S14 -161°	0.00
2	C1-O2-C3-S4 -163°; O2-C3-S4-C5 -165°; C3-S4-C5-C6 160°; C9-C10-C12-C13 -180°; C10-C12-C13-S14 115°	2.43
3	C1-O2-C3-S4 -66°; O2-C3-S4-C5 -72°; C3-S4-C5-C6 77°; C9-C10-C12-C13 -175°; C10-C12-C13-S14 -171°	9.94
4	C1-O2-C3-S4 -171°; O2-C3-S4-C5 11°; C3-S4-C5-C6 85°; C9-C10-C12-C13 -38°; C10-C12-C13-S14 -72°; hydrogen bond N22-H···O16 1.87 Å	14.82

**CO[C@H](S[C@H]1C[C@@H](C)C[C@@]1(Cl)CCS(C)(=O)=O)c1nnn[nH]1**

conformer	shape	relative energy (kJ/mol)
1	C1-O2-C3-S4 -174°; O2-C3-S4-C5 46°; C3-S4-C5-C6 116°; C9-C10-C12-C13 178°; C10-C12-C13-S14 -154°; hydrogen bond N22-H···O17 1.87 Å	0.00
2	C1-O2-C3-S4 61°; O2-C3-S4-C5 68°; C3-S4-C5-C6 -61°; C9-C10-C12-C13 -179°; C10-C12-C13-S14 -165°; hydrogen bond N22-H···O16 1.85 Å	12.45
3	C1-O2-C3-S4 -78°; O2-C3-S4-C5 175°; C3-S4-C5-C6 -33°; C9-C10-C12-C13 -168°; C10-C12-C13-S14 -161°; hydrogen bond N22-H···O17 1.92 Å	13.92
4	C1-O2-C3-S4 -167°; O2-C3-S4-C5 70°; C3-S4-C5-C6 102°; C9-C10-C12-C13 176°; C10-C12-C13-S14 -169°	26.39
5	C1-O2-C3-S4 -165°; O2-C3-S4-C5 109°; C3-S4-C5-C6 163°; C9-C10-C12-C13 -60°; C10-C12-C13-S14 174°	29.18

**CO[C@H](S[C@@H]1C[C@H](C)C[C@@]1(Cl)CCS(C)(=O)=O)c1nnn[nH]1**

conformer	shape	relative energy (kJ/mol)
1	C1-O2-C3-S4 -71°; O2-C3-S4-C5 -70°; C3-S4-C5-C6 -127°; C9-C10-C12-C13 -61°; C10-C12-C13-S14 179°	0.00
2	C1-O2-C3-S4 -70°; O2-C3-S4-C5 -74°; C3-S4-C5-C6 -118°; C9-C10-C12-C13 63°; C10-C12-C13-S14 -176°	5.41
3	C1-O2-C3-S4 -74°; O2-C3-S4-C5 161°; C3-S4-C5-C6 -98°; C9-C10-C12-C13 -176°; C10-C12-C13-S14 167°	5.44
4	C1-O2-C3-S4 -171°; O2-C3-S4-C5 -60°; C3-S4-C5-C6 -123°; C9-C10-C12-C13 -168°; C10-C12-C13-S14 -170°	14.29
5	C1-O2-C3-S4 -168°; O2-C3-S4-C5 -65°; C3-S4-C5-C6 -110°; C9-C10-C12-C13 -59°; C10-C12-C13-S14 176°	15.47

**C#CC[C@H](O)OC(C)=O**

conformer	shape	relative energy (kJ/mol)
1	C2-C3-C4-O5 -176°; C3-C4-O5-H14 173°; C3-C4-O6-C7 -176°; C4-O6-C7-C8 178°; hydrogen bond O5-H···O9 2.15 Å	0.00
2	C2-C3-C4-O5 -71°; C3-C4-O5-H14 171°; C3-C4-O6-C7 -175°; C4-O6-C7-C8 179°; hydrogen bond O5-H···O9 2.18 Å	2.52
3	C2-C3-C4-O5 54°; C3-C4-O5-H14 -49°; C3-C4-O6-C7 -80°; C4-O6-C7-C8 -178°	8.73
4	C2-C3-C4-O5 -65°; C3-C4-O5-H14 -58°; C3-C4-O6-C7 73°; C4-O6-C7-C8 179°; hydrogen bond O5-H···O9 2.07 Å	12.54
5	C2-C3-C4-O5 -69°; C3-C4-O5-H14 169°; C3-C4-O6-C7 -83°; C4-O6-C7-C8 -178°	17.52

**N#Cc1ncnc(SCCOC=O)n1**

conformer	shape	relative energy (kJ/mol)
1	N6-C7-S8-C9 -180°; C7-S8-C9-C10 -80°; S8-C9-C10-O11 179°; C9-C10-O11-C12 79°; C10-O11-C12-O13 -1°	0.00
2	N6-C7-S8-C9 180°; C7-S8-C9-C10 77°; S8-C9-C10-O11 58°; C9-C10-O11-C12 78°; C10-O11-C12-O13 -1°	0.58
3	N6-C7-S8-C9 1°; C7-S8-C9-C10 79°; S8-C9-C10-O11 177°; C9-C10-O11-C12 176°; C10-O11-C12-O13 0°	3.46
4	N6-C7-S8-C9 179°; C7-S8-C9-C10 174°; S8-C9-C10-O11 56°; C9-C10-O11-C12 78°; C10-O11-C12-O13 0°	6.23
5	N6-C7-S8-C9 -179°; C7-S8-C9-C10 169°; S8-C9-C10-O11 64°; C9-C10-O11-C12 180°; C10-O11-C12-O13 0°	6.37